Calculated reaction thermochemistry (gas phase, 298.15 K, ±4 kJ/mol)

reaction,type,ΔH (kJ/mol),Gibbs energy of reaction (kJ/mol)
CN(C)C(NC(=O)c1ccccc1[N+](=O)[O-])C(F)(F)F + water (O) -> CN(C)C(NC(=O)c1ccccc1)C(F)(F)F + nitric acid (O[N+](=O)[O-]),reverse of the nitration of the aromatic ring with nitric acid,101.4,94.0
CN(C)C(NC=O)C(F)(F)F + toluene (Cc1ccccc1) -> CN(C)C(NC(=O)c1ccccc1)C(F)(F)F + methane (C),reverse of the exchange of groups with methane,-37.8,-23.3
CN(CCl)C(NC(=O)c1ccccc1)C(F)(F)F + hydrogen chloride (Cl) -> CN(C)C(NC(=O)c1ccccc1)C(F)(F)F + chlorine (ClCl),reverse of the chlorination of a saturated carbon,135.1,131.1
CN(C)C(NC(=O)c1ccc([N+](=O)[O-])cc1)C(F)(F)F + water (O) -> CN(C)C(NC(=O)c1ccccc1)C(F)(F)F + nitric acid (O[N+](=O)[O-]),reverse of the nitration of the aromatic ring with nitric acid,121.5,114.9
CN(C)C(NC(=O)c1ccccc1Cl)C(F)(F)F + hydrogen chloride (Cl) -> CN(C)C(NC(=O)c1ccccc1)C(F)(F)F + chlorine (ClCl),reverse of the chlorination of the aromatic ring,114.2,110.0
CN(C)C(NC(=O)c1cccc(Cl)c1)C(F)(F)F + hydrogen chloride (Cl) -> CN(C)C(NC(=O)c1ccccc1)C(F)(F)F + chlorine (ClCl),reverse of the chlorination of the aromatic ring,120.3,117.2
CN(C)C(N)C(F)(F)F + benzoic acid (O=C(O)c1ccccc1) -> CN(C)C(NC(=O)c1ccccc1)C(F)(F)F + water (O),reverse of the hydrolysis of the C(=O)-N bond,-16.7,-8.8
CC(F)(F)F + CN(C)CNC(=O)c1ccccc1 -> CN(C)C(NC(=O)c1ccccc1)C(F)(F)F + methane (C),reverse of the exchange of groups with methane,6.0,13.9
CN(C)C(NC(=O)c1ccc([N+](=O)[O-])cc1)[N+](=O)[O-] + water (O) -> CN(C)C(NC(=O)c1ccccc1)[N+](=O)[O-] + nitric acid (O[N+](=O)[O-]),reverse of the nitration of the aromatic ring with nitric acid,120.4,113.8
CN(C)C(NC(=O)c1cccc(Cl)c1)[N+](=O)[O-] + hydrogen chloride (Cl) -> CN(C)C(NC(=O)c1ccccc1)[N+](=O)[O-] + chlorine (ClCl),reverse of the chlorination of the aromatic ring,119.8,116.8
CN(C)C(Cl)(NC(=O)c1ccccc1)[N+](=O)[O-] + hydrogen chloride (Cl) -> CN(C)C(NC(=O)c1ccccc1)[N+](=O)[O-] + chlorine (ClCl),reverse of the chlorination of a saturated carbon,92.2,85.7
CN(C)C(N)[N+](=O)[O-] + benzoic acid (O=C(O)c1ccccc1) -> CN(C)C(NC(=O)c1ccccc1)[N+](=O)[O-] + water (O),reverse of the hydrolysis of the C(=O)-N bond,-4.5,2.9
CN(C)C(NC(=O)c1ccc(Cl)cc1)[N+](=O)[O-] + hydrogen chloride (Cl) -> CN(C)C(NC(=O)c1ccccc1)[N+](=O)[O-] + chlorine (ClCl),reverse of the chlorination of the aromatic ring,122.7,120.6
CN(C)C(NC(=O)c1ccccc1[N+](=O)[O-])[N+](=O)[O-] + water (O) -> CN(C)C(NC(=O)c1ccccc1)[N+](=O)[O-] + nitric acid (O[N+](=O)[O-]),reverse of the nitration of the aromatic ring with nitric acid,104.0,96.8
CN(C)C(N)NC(=O)c1ccccc1 + 2 water (O) -> CN(C)C(NC(=O)c1ccccc1)[N+](=O)[O-] + 3 hydrogen ([H][H]),reverse of the reduction of the nitro group with hydrogen,452.6,438.0
CN(C)C(NC=O)[N+](=O)[O-] + toluene (Cc1ccccc1) -> CN(C)C(NC(=O)c1ccccc1)[N+](=O)[O-] + methane (C),reverse of the exchange of groups with methane,-40.1,-25.0
CN(C)C(O)NC(=O)c1cccc([N+](=O)[O-])c1 + water (O) -> CN(C)C(O)NC(=O)c1ccccc1 + nitric acid (O[N+](=O)[O-]),reverse of the nitration of the aromatic ring with nitric acid,124.2,117.7
CN(C)C(O)NC(=O)c1ccc(Cl)cc1 + hydrogen chloride (Cl) -> CN(C)C(O)NC(=O)c1ccccc1 + chlorine (ClCl),reverse of the chlorination of the aromatic ring,122.0,119.6
CN(C)C(O)NC(=O)c1ccccc1[N+](=O)[O-] + water (O) -> CN(C)C(O)NC(=O)c1ccccc1 + nitric acid (O[N+](=O)[O-]),reverse of the nitration of the aromatic ring with nitric acid,103.7,96.8
CN(C)C(O)(Cl)NC(=O)c1ccccc1 + hydrogen chloride (Cl) -> CN(C)C(O)NC(=O)c1ccccc1 + chlorine (ClCl),reverse of the chlorination of a saturated carbon,134.1,129.9
CN(C)C(=O)NC(=O)c1ccccc1 + hydrogen ([H][H]) -> CN(C)C(O)NC(=O)c1ccccc1,reverse of the loss of hydrogen from the alcohol,-12.1,26.5
CN(C)C(O)NC(=O)c1ccccc1Cl + hydrogen chloride (Cl) -> CN(C)C(O)NC(=O)c1ccccc1 + chlorine (ClCl),reverse of the chlorination of the aromatic ring,112.2,108.6
CN(C)C(N)O + benzoic acid (O=C(O)c1ccccc1) -> CN(C)C(O)NC(=O)c1ccccc1 + water (O),reverse of the hydrolysis of the C(=O)-N bond,-21.2,-13.4
CN(CCl)C(O)NC(=O)c1ccccc1 + hydrogen chloride (Cl) -> CN(C)C(O)NC(=O)c1ccccc1 + chlorine (ClCl),reverse of the chlorination of a saturated carbon,140.2,137.9
CN(C)C(S)NC(=O)c1ccc(Cl)cc1 + hydrogen chloride (Cl) -> CN(C)C(S)NC(=O)c1ccccc1 + chlorine (ClCl),reverse of the chlorination of the aromatic ring,122.2,119.6
CN(C)C(S)NC(=O)c1ccccc1Cl + hydrogen chloride (Cl) -> CN(C)C(S)NC(=O)c1ccccc1 + chlorine (ClCl),reverse of the chlorination of the aromatic ring,112.8,109.6
CN(C)C(N)S + benzoic acid (O=C(O)c1ccccc1) -> CN(C)C(S)NC(=O)c1ccccc1 + water (O),reverse of the hydrolysis of the C(=O)-N bond,-6.9,-0.2
CN(C)C(S)NC(=O)c1ccccc1[N+](=O)[O-] + water (O) -> CN(C)C(S)NC(=O)c1ccccc1 + nitric acid (O[N+](=O)[O-]),reverse of the nitration of the aromatic ring with nitric acid,105.7,98.9
CN(C)C(S)NC(=O)c1cccc([N+](=O)[O-])c1 + water (O) -> CN(C)C(S)NC(=O)c1ccccc1 + nitric acid (O[N+](=O)[O-]),reverse of the nitration of the aromatic ring with nitric acid,122.0,115.3
CN(CCl)C(S)NC(=O)c1ccccc1 + hydrogen chloride (Cl) -> CN(C)C(S)NC(=O)c1ccccc1 + chlorine (ClCl),reverse of the chlorination of a saturated carbon,142.9,139.8
CN(C)C(S)NC=O + toluene (Cc1ccccc1) -> CN(C)C(S)NC(=O)c1ccccc1 + methane (C),reverse of the exchange of groups with methane,-38.4,-24.5
CN(C)C(S)(Cl)NC(=O)c1ccccc1 + hydrogen chloride (Cl) -> CN(C)C(S)NC(=O)c1ccccc1 + chlorine (ClCl),reverse of the chlorination of a saturated carbon,111.5,105.8
CN(CCl)CNC(=O)c1ccccc1 + hydrogen chloride (Cl) -> CN(C)CNC(=O)c1ccccc1 + chlorine (ClCl),reverse of the chlorination of a saturated carbon,150.4,147.4
CN(C)CN + benzoic acid (O=C(O)c1ccccc1) -> CN(C)CNC(=O)c1ccccc1 + water (O),reverse of the hydrolysis of the C(=O)-N bond,-21.8,-14.7
CN(C)CNC(=O)c1cccc([N+](=O)[O-])c1 + water (O) -> CN(C)CNC(=O)c1ccccc1 + nitric acid (O[N+](=O)[O-]),reverse of the nitration of the aromatic ring with nitric acid,126.3,119.7
CN(C)CNC(=O)c1ccc(Cl)cc1 + hydrogen chloride (Cl) -> CN(C)CNC(=O)c1ccccc1 + chlorine (ClCl),reverse of the chlorination of the aromatic ring,122.4,120.0
CN(C)CNC(=O)c1ccccc1Cl + hydrogen chloride (Cl) -> CN(C)CNC(=O)c1ccccc1 + chlorine (ClCl),reverse of the chlorination of the aromatic ring,111.5,109.0
CN(C)C(Cl)NC(=O)c1ccccc1 + hydrogen chloride (Cl) -> CN(C)CNC(=O)c1ccccc1 + chlorine (ClCl),reverse of the chlorination of a saturated carbon,138.3,136.6
CN(C)CNC(=O)c1ccccc1[N+](=O)[O-] + water (O) -> CN(C)CNC(=O)c1ccccc1 + nitric acid (O[N+](=O)[O-]),reverse of the nitration of the aromatic ring with nitric acid,106.1,99.2
CN(C)CNC=O + toluene (Cc1ccccc1) -> CN(C)CNC(=O)c1ccccc1 + methane (C),reverse of the exchange of groups with methane,-37.9,-23.4
COC(=O)C(Cl)NC(=O)c1ccccc1 + hydrogen bromide (Br) -> COC(=O)C(Br)NC(=O)c1ccccc1 + hydrogen chloride (Cl),reverse of the exchange of bromine for chlorine,-12.3,-11.5
O=C(NC(Br)C(=O)OCCl)c1ccccc1 + hydrogen chloride (Cl) -> COC(=O)C(Br)NC(=O)c1ccccc1 + chlorine (ClCl),reverse of the chlorination of a saturated carbon,112.8,108.9
COC(=O)C(Br)NC(=O)c1ccccc1Cl + hydrogen chloride (Cl) -> COC(=O)C(Br)NC(=O)c1ccccc1 + chlorine (ClCl),reverse of the chlorination of the aromatic ring,110.4,106.6
COC(=O)C(Br)NC(=O)c1ccc([N+](=O)[O-])cc1 + water (O) -> COC(=O)C(Br)NC(=O)c1ccccc1 + nitric acid (O[N+](=O)[O-]),reverse of the nitration of the aromatic ring with nitric acid,121.2,114.3
COC(=O)C(N)NC(=O)c1ccccc1 + hydrogen bromide (Br) -> COC(=O)C(Br)NC(=O)c1ccccc1 + ammonia (N),reverse of the exchange of bromine for amino,-2.8,-4.8
COC(=O)C(Br)NC(=O)c1cccc(Cl)c1 + hydrogen chloride (Cl) -> COC(=O)C(Br)NC(=O)c1ccccc1 + chlorine (ClCl),reverse of the chlorination of the aromatic ring,119.4,116.3
COC(=O)C(N)Br + benzoic acid (O=C(O)c1ccccc1) -> COC(=O)C(Br)NC(=O)c1ccccc1 + water (O),reverse of the hydrolysis of the C(=O)-N bond,-5.9,2.1
COC(=O)C(Br)NC(=O)c1cccc([N+](=O)[O-])c1 + water (O) -> COC(=O)C(Br)NC(=O)c1ccccc1 + nitric acid (O[N+](=O)[O-]),reverse of the nitration of the aromatic ring with nitric acid,119.3,112.4
COC(=O)C(NC(=O)c1ccccc1)C(N)=O -> COC(=O)C(C#N)NC(=O)c1ccccc1 + water (O),reverse of the addition of water to the C≡N bond,110.6,59.2
COC(=O)C(C#N)NC(=O)c1cccc([N+](=O)[O-])c1 + water (O) -> COC(=O)C(C#N)NC(=O)c1ccccc1 + nitric acid (O[N+](=O)[O-]),reverse of the nitration of the aromatic ring with nitric acid,121.9,114.9
COC(=O)C(C#N)NC(=O)c1ccccc1Cl + hydrogen chloride (Cl) -> COC(=O)C(C#N)NC(=O)c1ccccc1 + chlorine (ClCl),reverse of the chlorination of the aromatic ring,111.6,107.9
COC(=O)C(C#N)NC(=O)c1ccc([N+](=O)[O-])cc1 + water (O) -> COC(=O)C(C#N)NC(=O)c1ccccc1 + nitric acid (O[N+](=O)[O-]),reverse of the nitration of the aromatic ring with nitric acid,120.8,114.3
COC(=O)C(C#N)NC(=O)c1cccc(Cl)c1 + hydrogen chloride (Cl) -> COC(=O)C(C#N)NC(=O)c1ccccc1 + chlorine (ClCl),reverse of the chlorination of the aromatic ring,120.0,117.0
COC(=O)C(Cl)(C#N)NC(=O)c1ccccc1 + hydrogen chloride (Cl) -> COC(=O)C(C#N)NC(=O)c1ccccc1 + chlorine (ClCl),reverse of the chlorination of a saturated carbon,91.6,87.1
methanol (CO) + N#CC(NC(=O)c1ccccc1)C(=O)O -> COC(=O)C(C#N)NC(=O)c1ccccc1 + water (O),reverse of the hydrolysis of the C(=O)-O bond,-25.6,-20.4
COC(=O)C(N)C#N + benzoic acid (O=C(O)c1ccccc1) -> COC(=O)C(C#N)NC(=O)c1ccccc1 + water (O),reverse of the hydrolysis of the C(=O)-N bond,-13.5,-5.7
COC(=O)C(C)NC(=O)c1ccc(Cl)cc1 + hydrogen chloride (Cl) -> COC(=O)C(C)NC(=O)c1ccccc1 + chlorine (ClCl),reverse of the chlorination of the aromatic ring,123.3,120.1
COC(=O)C(C)NC=O + toluene (Cc1ccccc1) -> COC(=O)C(C)NC(=O)c1ccccc1 + methane (C),reverse of the exchange of groups with methane,-36.4,-22.9
COC(=O)C(C)NC(=O)c1ccccc1[N+](=O)[O-] + water (O) -> COC(=O)C(C)NC(=O)c1ccccc1 + nitric acid (O[N+](=O)[O-]),reverse of the nitration of the aromatic ring with nitric acid,105.4,98.3
COC(=O)C(C)NC(=O)c1ccc([N+](=O)[O-])cc1 + water (O) -> COC(=O)C(C)NC(=O)c1ccccc1 + nitric acid (O[N+](=O)[O-]),reverse of the nitration of the aromatic ring with nitric acid,125.0,118.0
COC(=O)C(C)NC(=O)c1ccccc1Cl + hydrogen chloride (Cl) -> COC(=O)C(C)NC(=O)c1ccccc1 + chlorine (ClCl),reverse of the chlorination of the aromatic ring,111.7,107.7
CC(NC(=O)c1ccccc1)C(=O)O + methanol (CO) -> COC(=O)C(C)NC(=O)c1ccccc1 + water (O),reverse of the hydrolysis of the C(=O)-O bond,-21.5,-16.5
COC(=O)C(C)(Cl)NC(=O)c1ccccc1 + hydrogen chloride (Cl) -> COC(=O)C(C)NC(=O)c1ccccc1 + chlorine (ClCl),reverse of the chlorination of a saturated carbon,112.4,107.2
COC(=O)C(C)N + benzoic acid (O=C(O)c1ccccc1) -> COC(=O)C(C)NC(=O)c1ccccc1 + water (O),reverse of the hydrolysis of the C(=O)-N bond,-23.8,-15.4
COC(=O)C(C=O)NC(=O)c1ccccc1Cl + hydrogen chloride (Cl) -> COC(=O)C(C=O)NC(=O)c1ccccc1 + chlorine (ClCl),reverse of the chlorination of the aromatic ring,111.3,107.2
COC(=O)C(C=O)NC(=O)c1ccccc1[N+](=O)[O-] + water (O) -> COC(=O)C(C=O)NC(=O)c1ccccc1 + nitric acid (O[N+](=O)[O-]),reverse of the nitration of the aromatic ring with nitric acid,105.7,98.5
COC(=O)C(N)C=O + benzoic acid (O=C(O)c1ccccc1) -> COC(=O)C(C=O)NC(=O)c1ccccc1 + water (O),reverse of the hydrolysis of the C(=O)-N bond,-17.4,-8.1
methanol (CO) + O=CC(NC(=O)c1ccccc1)C(=O)O -> COC(=O)C(C=O)NC(=O)c1ccccc1 + water (O),reverse of the hydrolysis of the C(=O)-O bond,-13.3,-11.6
COC(=O)C(NC(=O)c1ccccc1)C(O)O -> COC(=O)C(C=O)NC(=O)c1ccccc1 + water (O),reverse of the hydration of the carbonyl group,48.9,-1.2
COC(=O)C(C=NO)NC(=O)c1ccccc1 + water (O) -> COC(=O)C(C=O)NC(=O)c1ccccc1 + hydroxylamine (NO),reverse of the oxime formation,51.9,46.3
methyl acetate (COC(C)=O) + O=CCNC(=O)c1ccccc1 -> COC(=O)C(C=O)NC(=O)c1ccccc1 + methane (C),reverse of the exchange of groups with methane,-4.6,9.8
COC(=O)C(C=O)NC=O + toluene (Cc1ccccc1) -> COC(=O)C(C=O)NC(=O)c1ccccc1 + methane (C),reverse of the exchange of groups with methane,-38.1,-23.4
NCC(NC(=O)c1ccccc1)C(=O)OCCl + hydrogen chloride (Cl) -> COC(=O)C(CN)NC(=O)c1ccccc1 + chlorine (ClCl),reverse of the chlorination of a saturated carbon,116.4,112.6
COC(=O)C(CN)NC(=O)c1cccc([N+](=O)[O-])c1 + water (O) -> COC(=O)C(CN)NC(=O)c1ccccc1 + nitric acid (O[N+](=O)[O-]),reverse of the nitration of the aromatic ring with nitric acid,124.6,116.5
COC(=O)C(Cl)(CN)NC(=O)c1ccccc1 + hydrogen chloride (Cl) -> COC(=O)C(CN)NC(=O)c1ccccc1 + chlorine (ClCl),reverse of the chlorination of a saturated carbon,113.5,109.9
COC(=O)C(CN)NC(=O)c1ccc([N+](=O)[O-])cc1 + water (O) -> COC(=O)C(CN)NC(=O)c1ccccc1 + nitric acid (O[N+](=O)[O-]),reverse of the nitration of the aromatic ring with nitric acid,121.2,114.4
methanol (CO) + NCC(NC(=O)c1ccccc1)C(=O)O -> COC(=O)C(CN)NC(=O)c1ccccc1 + water (O),reverse of the hydrolysis of the C(=O)-O bond,-8.8,-8.6
COC(=O)C(CN)NC(=O)c1ccc(Cl)cc1 + hydrogen chloride (Cl) -> COC(=O)C(CN)NC(=O)c1ccccc1 + chlorine (ClCl),reverse of the chlorination of the aromatic ring,119.5,118.0
COC(=O)C(CN)NC(=O)c1cccc(Cl)c1 + hydrogen chloride (Cl) -> COC(=O)C(CN)NC(=O)c1ccccc1 + chlorine (ClCl),reverse of the chlorination of the aromatic ring,119.6,115.5
COC(=O)C(N)CN + benzoic acid (O=C(O)c1ccccc1) -> COC(=O)C(CN)NC(=O)c1ccccc1 + water (O),reverse of the hydrolysis of the C(=O)-N bond,-26.0,-16.4
COC(=O)C(Cl)(CO)NC(=O)c1ccccc1 + hydrogen chloride (Cl) -> COC(=O)C(CO)NC(=O)c1ccccc1 + chlorine (ClCl),reverse of the chlorination of a saturated carbon,113.6,108.8
COC(=O)C(CO)NC=O + toluene (Cc1ccccc1) -> COC(=O)C(CO)NC(=O)c1ccccc1 + methane (C),reverse of the exchange of groups with methane,-37.2,-24.1
COC(=O)C(CO)NC(=O)c1cccc([N+](=O)[O-])c1 + water (O) -> COC(=O)C(CO)NC(=O)c1ccccc1 + nitric acid (O[N+](=O)[O-]),reverse of the nitration of the aromatic ring with nitric acid,123.5,117.6
COC(=O)C(N)CO + benzoic acid (O=C(O)c1ccccc1) -> COC(=O)C(CO)NC(=O)c1ccccc1 + water (O),reverse of the hydrolysis of the C(=O)-N bond,-20.6,-10.8
COC(=O)C(CO)NC(=O)c1ccc(Cl)cc1 + hydrogen chloride (Cl) -> COC(=O)C(CO)NC(=O)c1ccccc1 + chlorine (ClCl),reverse of the chlorination of the aromatic ring,121.9,119.2
methanol (CO) + O=C(NC(CO)C(=O)O)c1ccccc1 -> COC(=O)C(CO)NC(=O)c1ccccc1 + water (O),reverse of the hydrolysis of the C(=O)-O bond,-10.3,-9.1
COC(=O)C(CO)NC(=O)c1cccc(Cl)c1 + hydrogen chloride (Cl) -> COC(=O)C(CO)NC(=O)c1ccccc1 + chlorine (ClCl),reverse of the chlorination of the aromatic ring,121.0,117.7
C=C(NC(=O)c1ccccc1)C(=O)OC + water (O) -> COC(=O)C(CO)NC(=O)c1ccccc1,reverse of the loss of water,-25.6,21.6
COC(=O)C(Cl)NC(=O)c1cccc(Cl)c1 + hydrogen chloride (Cl) -> COC(=O)C(Cl)NC(=O)c1ccccc1 + chlorine (ClCl),reverse of the chlorination of the aromatic ring,120.3,117.3
COC(=O)C(Cl)NC(=O)c1ccc([N+](=O)[O-])cc1 + water (O) -> COC(=O)C(Cl)NC(=O)c1ccccc1 + nitric acid (O[N+](=O)[O-]),reverse of the nitration of the aromatic ring with nitric acid,121.4,114.9
COC(=O)C(Cl)(Cl)NC(=O)c1ccccc1 + hydrogen chloride (Cl) -> COC(=O)C(Cl)NC(=O)c1ccccc1 + chlorine (ClCl),reverse of the chlorination of a saturated carbon,84.6,80.1
methyl acetate (COC(C)=O) + O=C(NCCl)c1ccccc1 -> COC(=O)C(Cl)NC(=O)c1ccccc1 + methane (C),reverse of the exchange of groups with methane,-7.0,6.3
O=C(NC(Cl)C(=O)OCCl)c1ccccc1 + hydrogen chloride (Cl) -> COC(=O)C(Cl)NC(=O)c1ccccc1 + chlorine (ClCl),reverse of the chlorination of a saturated carbon,114.2,110.2
methanol (CO) + O=C(NC(Cl)C(=O)O)c1ccccc1 -> COC(=O)C(Cl)NC(=O)c1ccccc1 + water (O),reverse of the hydrolysis of the C(=O)-O bond,-24.5,-19.2
COC(=O)C(N)Cl + benzoic acid (O=C(O)c1ccccc1) -> COC(=O)C(Cl)NC(=O)c1ccccc1 + water (O),reverse of the hydrolysis of the C(=O)-N bond,-4.7,2.5
COC(=O)C(Cl)NC(=O)c1cccc([N+](=O)[O-])c1 + water (O) -> COC(=O)C(Cl)NC(=O)c1ccccc1 + nitric acid (O[N+](=O)[O-]),reverse of the nitration of the aromatic ring with nitric acid,120.6,113.6